A distorted molecule, calculated forces (hartree/bohr, ±0.00018) and positions (bohr). Atoms in the order of the SMILES, hydrogens last

COc1ccc(CSSCc2ccco2)cc1

Energy above the relaxed shape: 0.0054 hartree

31
forces, positions
C -0.0369 0.0266 -0.0502 -0.565 -5.450 -6.242
O -0.0004 0.0021 -0.0002 -0.670 -2.793 -5.969
C 0.0002 -0.0006 0.0000 -1.716 -1.887 -3.808
C 0.0004 0.0002 -0.0003 -2.717 -3.383 -1.892
C 0.0000 -0.0008 0.0000 -3.741 -2.230 0.250
C -0.0002 0.0009 0.0006 -3.775 0.376 0.516
C -0.0002 -0.0003 -0.0002 -4.719 1.581 2.889
S 0.0002 -0.0002 0.0002 -2.174 2.779 4.900
S 0.0001 0.0002 -0.0003 -0.211 -0.382 5.789
C 0.0003 0.0004 0.0005 2.098 -0.707 3.214
C -0.0004 -0.0003 0.0002 3.719 1.524 2.842
C 0.0007 0.0001 0.0004 3.843 3.270 0.967
C -0.0003 0.0003 -0.0004 5.780 5.018 1.686
C 0.0006 0.0005 0.0004 6.664 4.198 3.942
O -0.0003 -0.0005 -0.0003 5.435 2.069 4.683
C 0.0001 -0.0004 -0.0003 -2.774 1.851 -1.439
C 0.0000 0.0005 -0.0004 -1.760 0.745 -3.574
H 0.0390 -0.0293 0.0525 0.466 -6.242 -4.861
H -0.0008 0.0005 -0.0014 -2.454 -6.276 -6.246
H -0.0011 0.0003 -0.0006 0.336 -5.794 -8.052
H -0.0001 0.0000 0.0001 -2.712 -5.418 -2.031
H 0.0000 0.0000 0.0000 -4.496 -3.403 1.746
H 0.0000 0.0000 0.0000 -5.854 0.273 3.997
H -0.0001 0.0001 0.0000 -5.849 3.260 2.493
H 0.0001 -0.0002 0.0000 3.208 -2.346 3.792
H -0.0003 -0.0001 -0.0004 1.109 -1.148 1.470
H -0.0003 0.0000 -0.0003 2.693 3.288 -0.708
H 0.0000 -0.0002 0.0002 6.418 6.657 0.666
H -0.0001 0.0000 -0.0001 8.097 4.878 5.209
H 0.0000 0.0002 0.0001 -2.769 3.889 -1.259
H -0.0001 -0.0002 0.0003 -0.992 1.872 -5.096